# Computed conformers (isolated molecules, atoms numbered as in the SMILES, hydrogens last, ±0.004 eV)

## CSC1CCN(N(C)C)CC1

| conformer | shape | energy above the lowest (eV) |
| --- | --- | --- |
| 1 | C1-S2-C3-C4 -171°; C5-N6-N7-C8 44°; S2 on C3 equatorial; N7 on N6 equatorial | 0.000 |
| 2 | C1-S2-C3-C4 -169°; C5-N6-N7-C8 -152°; S2 on C3 equatorial; N7 on N6 equatorial | 0.001 |
| 3 | C1-S2-C3-C4 65°; C5-N6-N7-C8 43°; S2 on C3 equatorial; N7 on N6 equatorial | 0.017 |
| 4 | C1-S2-C3-C4 -172°; C5-N6-N7-C8 -42°; S2 on C3 equatorial; N7 on N6 equatorial | 0.168 |
| 5 | C1-S2-C3-C4 -67°; C5-N6-N7-C8 -41°; S2 on C3 equatorial; N7 on N6 equatorial | 0.169 |

## CSC1CCN(N)CC1

| conformer | shape | energy above the lowest (eV) |
| --- | --- | --- |
| 1 | C1-S2-C3-C4 -170°; C5-N6-N7-H18 -76°; S2 on C3 equatorial; N7 on N6 equatorial | 0.000 |
| 2 | C1-S2-C3-C4 66°; C5-N6-N7-H18 -75°; S2 on C3 equatorial; N7 on N6 equatorial | 0.019 |
| 3 | C1-S2-C3-C4 165°; C5-N6-N7-H18 -68°; S2 on C3 axial; N7 on N6 equatorial | 0.141 |
| 4 | C1-S2-C3-C4 -88°; C5-N6-N7-H18 40°; S2 on C3 axial; N7 on N6 equatorial | 0.217 |
| 5 | C1-S2-C3-C4 71°; C5-N6-N7-H18 -164° | 0.271 |

## CSC1CCN(O)CC1

| conformer | shape | energy above the lowest (eV) |
| --- | --- | --- |
| 1 | C1-S2-C3-C4 -166°; C5-N6-O7-H18 122°; S2 on C3 axial; O7 on N6 equatorial | 0.000 |
| 2 | C1-S2-C3-C4 67°; C5-N6-O7-H18 -121°; S2 on C3 equatorial; O7 on N6 axial | 0.019 |
| 3 | C1-S2-C3-C4 -63°; C5-N6-O7-H18 -121°; S2 on C3 equatorial; O7 on N6 axial | 0.028 |
| 4 | C1-S2-C3-C4 166°; C5-N6-O7-H18 -118° | 0.242 |

## CSC1CCN(SC)CC1

| conformer | shape | energy above the lowest (eV) |
| --- | --- | --- |
| 1 | C1-S2-C3-C4 171°; C5-N6-S7-C8 113°; S2 on C3 equatorial; S7 on N6 equatorial | 0.000 |
| 2 | C1-S2-C3-C4 -62°; C5-N6-S7-C8 122°; S2 on C3 equatorial; S7 on N6 equatorial | 0.021 |
| 3 | C1-S2-C3-C4 64°; C5-N6-S7-C8 113°; S2 on C3 equatorial; S7 on N6 axial | 0.034 |
| 4 | C1-S2-C3-C4 -72°; C5-N6-S7-C8 -70° | 0.199 |
| 5 | C1-S2-C3-C4 -71°; C5-N6-S7-C8 128° | 0.256 |

## CSC1CCN([N+](=O)[O-])CC1

| conformer | shape | energy above the lowest (eV) |
| --- | --- | --- |
| 1 | C1-S2-C3-C4 -68°; C5-N6-N7-O8 -158° | 0.000 |
| 2 | C1-S2-C3-C4 64°; C5-N6-N7-O8 25° | 0.005 |
| 3 | C1-S2-C3-C4 -69°; C5-N6-N7-O8 159° | 0.009 |
| 4 | C1-S2-C3-C4 -63°; C5-N6-N7-O8 -159° | 0.031 |
| 5 | C1-S2-C3-C4 166°; C5-N6-N7-O8 -167° | 0.177 |

## CSC1CCN(c2ccccc2)CC1

| conformer | shape | energy above the lowest (eV) |
| --- | --- | --- |
| 1 | C1-S2-C3-C4 -170°; C5-N6-C7-C8 -170° | 0.000 |
| 2 | C1-S2-C3-C4 64°; C5-N6-C7-C8 -170° | 0.017 |
| 3 | C1-S2-C3-C4 -171°; C5-N6-C7-C8 -141° | 0.048 |
| 4 | C1-S2-C3-C4 62°; C5-N6-C7-C8 38° | 0.052 |
| 5 | C1-S2-C3-C4 74°; C5-N6-C7-C8 0° | 0.208 |